# Electron affinities of radicals, calculated (gas phase, 298.15 K, ±0.03 eV)

| radical | anion | electron affinity (eV) |
| --- | --- | --- |
| CCCC[C](CCc1ccccc1)C(=O)O | CCCC[C-](CCc1ccccc1)C(=O)O | 1.801 |
| CCCCC(CCc1ccccc1)C([O])=O | CCCCC(CCc1ccccc1)C(=O)[O-] | 3.575 |